# Computed conformers (isolated molecules, atoms numbered as in the SMILES, hydrogens last, machine-learned potential, ±0.004 eV)

## COC[C@@H](N=O)Oc1ccccc1

| conformer | shape | energy above the lowest (eV) |
| --- | --- | --- |
| 1 | C1-O2-C3-C4 177°; O2-C3-C4-N5 162°; C3-C4-N5-O6 120°; C3-C4-O7-C8 159°; C4-O7-C8-C9 -168° | 0.000 |
| 2 | C1-O2-C3-C4 76°; O2-C3-C4-N5 156°; C3-C4-N5-O6 119°; C3-C4-O7-C8 161°; C4-O7-C8-C9 -171° | 0.008 |
| 3 | C1-O2-C3-C4 -179°; O2-C3-C4-N5 -60°; C3-C4-N5-O6 122°; C3-C4-O7-C8 162°; C4-O7-C8-C9 -173° | 0.023 |
| 4 | C1-O2-C3-C4 -76°; O2-C3-C4-N5 -52°; C3-C4-N5-O6 114°; C3-C4-O7-C8 163°; C4-O7-C8-C9 -170° | 0.024 |
| 5 | C1-O2-C3-C4 175°; O2-C3-C4-N5 160°; C3-C4-N5-O6 128°; C3-C4-O7-C8 142°; C4-O7-C8-C9 -63° | 0.033 |

## COC[C@@H](N=O)P(C)C

| conformer | shape | energy above the lowest (eV) |
| --- | --- | --- |
| 1 | C1-O2-C3-C4 -176°; O2-C3-C4-N5 71°; C3-C4-N5-O6 -141°; C3-C4-P7-C8 -175° | 0.000 |
| 2 | C1-O2-C3-C4 -180°; O2-C3-C4-N5 -74°; C3-C4-N5-O6 -144°; C3-C4-P7-C8 172° | 0.033 |
| 3 | C1-O2-C3-C4 -78°; O2-C3-C4-N5 81°; C3-C4-N5-O6 -143°; C3-C4-P7-C8 -71° | 0.045 |
| 4 | C1-O2-C3-C4 -177°; O2-C3-C4-N5 71°; C3-C4-N5-O6 -135°; C3-C4-P7-C8 -178° | 0.074 |
| 5 | C1-O2-C3-C4 177°; O2-C3-C4-N5 160°; C3-C4-N5-O6 21°; C3-C4-P7-C8 176° | 0.077 |

## COC[C@@H](N=O)SC

| conformer | shape | energy above the lowest (eV) |
| --- | --- | --- |
| 1 | C1-O2-C3-C4 -174°; O2-C3-C4-N5 69°; C3-C4-N5-O6 -142°; C3-C4-S7-C8 171° | 0.000 |
| 2 | C1-O2-C3-C4 80°; O2-C3-C4-N5 66°; C3-C4-N5-O6 -140°; C3-C4-S7-C8 172° | 0.049 |
| 3 | C1-O2-C3-C4 178°; O2-C3-C4-N5 175°; C3-C4-N5-O6 -143°; C3-C4-S7-C8 172° | 0.068 |
| 4 | C1-O2-C3-C4 -176°; O2-C3-C4-N5 68°; C3-C4-N5-O6 -126°; C3-C4-S7-C8 -51° | 0.076 |
| 5 | C1-O2-C3-C4 179°; O2-C3-C4-N5 167°; C3-C4-N5-O6 26°; C3-C4-S7-C8 -57° | 0.103 |

## COC[C@@H](N=O)c1ccc(N)cc1

| conformer | shape | energy above the lowest (eV) |
| --- | --- | --- |
| 1 | C1-O2-C3-C4 -176°; O2-C3-C4-N5 65°; C3-C4-N5-O6 -126°; C3-C4-C7-C8 120°; C9-C10-N11-H22 157° | 0.000 |
| 2 | C1-O2-C3-C4 71°; O2-C3-C4-N5 58°; C3-C4-N5-O6 -114°; C3-C4-C7-C8 117°; C9-C10-N11-H22 26° | 0.038 |
| 3 | C1-O2-C3-C4 -98°; O2-C3-C4-N5 67°; C3-C4-N5-O6 -124°; C3-C4-C7-C8 121°; C9-C10-N11-H22 157° | 0.063 |
| 4 | C1-O2-C3-C4 177°; O2-C3-C4-N5 167°; C3-C4-N5-O6 18°; C3-C4-C7-C8 116°; C9-C10-N11-H22 157° | 0.072 |
| 5 | C1-O2-C3-C4 180°; O2-C3-C4-N5 -62°; C3-C4-N5-O6 -83°; C3-C4-C7-C8 -72°; C9-C10-N11-H22 26° | 0.093 |

## COCC[C@@H](COC)N=O

| conformer | shape | energy above the lowest (eV) |
| --- | --- | --- |
| 1 | C1-O2-C3-C4 176°; O2-C3-C4-C5 -64°; C3-C4-C5-C6 170°; C4-C5-C6-O7 -177°; C5-C6-O7-C8 -176° | 0.000 |
| 2 | C1-O2-C3-C4 177°; O2-C3-C4-C5 -64°; C3-C4-C5-C6 170°; C4-C5-C6-O7 -53°; C5-C6-O7-C8 -67° | 0.045 |
| 3 | C1-O2-C3-C4 178°; O2-C3-C4-C5 -63°; C3-C4-C5-C6 176°; C4-C5-C6-O7 -63°; C5-C6-O7-C8 -179° | 0.046 |
| 4 | C1-O2-C3-C4 177°; O2-C3-C4-C5 -64°; C3-C4-C5-C6 169°; C4-C5-C6-O7 47°; C5-C6-O7-C8 179° | 0.052 |
| 5 | C1-O2-C3-C4 178°; O2-C3-C4-C5 54°; C3-C4-C5-C6 55°; C4-C5-C6-O7 40°; C5-C6-O7-C8 83° | 0.056 |

## COCC[C@@H](F)N=O

| conformer | shape | energy above the lowest (eV) |
| --- | --- | --- |
| 1 | C1-O2-C3-C4 180°; O2-C3-C4-C5 -60°; C3-C4-C5-F6 172°; C4-C5-N7-O8 -122° | 0.000 |
| 2 | C1-O2-C3-C4 177°; O2-C3-C4-C5 -59°; C3-C4-C5-F6 170°; C4-C5-N7-O8 86° | 0.010 |
| 3 | C1-O2-C3-C4 -178°; O2-C3-C4-C5 178°; C3-C4-C5-F6 -59°; C4-C5-N7-O8 -122° | 0.038 |
| 4 | C1-O2-C3-C4 -179°; O2-C3-C4-C5 -174°; C3-C4-C5-F6 174°; C4-C5-N7-O8 -119° | 0.064 |